## Electron affinities of radicals, computed (isolated molecules, 298.15 K, from a machine-learned potential, ±0.02 eV)

| radical | anion | electron affinity (eV) |
| --- | --- | --- |
| CN(CBr)C(=O)[CH]C(F)(F)F | CN(CBr)C(=O)[CH-]C(F)(F)F | 3.074 |
| CN(CBr)C(=O)[CH]C(=O)O | CN(CBr)C(=O)[CH-]C(=O)O | 3.408 |
| CN(CBr)C(=O)CC([O])=O | CN(CBr)C(=O)CC(=O)[O-] | 4.098 |